**Reaction thermochemistry (calculated, gas phase, 298.15 K, from a machine-learned potential, ±0.03 eV)**

| reaction | ΔH (eV) |
| --- | --- |
| CSC1CC(S)C(=O)O1 + ClCl (chlorine) → O=C1OC(SCCl)CC1S + Cl (hydrogen chloride) | -1.120 |
| CSC1CC(S)C(=O)O1 + ClCl (chlorine) → CSC1OC(=O)C(S)C1Cl + Cl (hydrogen chloride) | -1.122 |
| CSC1CC(S)C(=O)O1 + OO (hydrogen peroxide) → CS(=O)C1CC(S)C(=O)O1 + O (water) | -2.196 |